Tautomeric equilibria (calculated, isolated molecules, 298.15 K, from a machine-learned potential, ±0.5 kcal/mol)

tautomer A: tautomer B; ΔH (A to B) (kcal/mol); ΔG (A to B) (kcal/mol); B at equilibrium (%)
CC(O)=Cc1ccc(CN)s1: CC(=O)Cc1ccc(CN)s1; -5.6; -6.4; >99
C=C(O)Cc1ccc(CN)s1: CC(=O)Cc1ccc(CN)s1; -11.3; -11.8; >99